# Computed deprotonation enthalpies of N#CNC(=O)O (isolated molecules, 298.15 K, machine-learned potential, ±1.8 kJ/mol)

| ion formed | atom | deprotonation enthalpy (kJ/mol) |
| --- | --- | --- |
| N#C[N-]C(=O)O | N | 1351 |
| N#CNC(=O)[O-] | O | 1351 |